## Isomers, computed (isolated molecules, 298.15 K, ±1 kJ/mol)

### C17H24ClNO3

isomer	relative enthalpy (kJ/mol)
C[C@H](CC1(NO)CCCC1)[C@H](C)c1ccc(C(=O)O)cc1Cl	0
C[C@@H](CC1(NO)CCCC1)[C@H](C)c1ccc(C(=O)O)cc1Cl	6

### C8H8O2S2

isomer	relative enthalpy (kJ/mol)
O=C1OC[C@H](S)[C@H]1c1cccs1	0
O=C1OC[C@H](S)[C@@H]1c1cccs1	2

### C15H23N

isomer	relative enthalpy (kJ/mol)
CN(/C=C/C(C)(C)C)CCc1ccccc1	0
CN(/C=C\C(C)(C)C)CCc1ccccc1	28

### C7H10N2O

isomer	relative enthalpy (kJ/mol)
CC#C[C@H]1C(=O)N[C@H]1CN	0
CC#C[C@H]1C(=O)N[C@@H]1CN	2